**Bonds broken and formed (calculated, isolated molecules, 298.15 K, bond dissociation enthalpies in kJ/mol, ±2 kJ/mol)**

CCCC(C)S + [H][H] -> CCC + CCS; broken C-C in CCCC(C)S 347.8, H-H in [H][H] 435.4; formed C-H in CCC 424.1, C-H in CCS 392.1; ΔH 783.2 - 816.2 = -33.0 kJ/mol

CCCC(C)S(C)(=O)=O + CCl -> CCCC(CC)S(C)(=O)=O + Cl; broken C-H in CCCC(C)S(C)(=O)=O 420.6, C-Cl in CCl 349.7; formed C-C in CCCC(CC)S(C)(=O)=O 366.4, H-Cl in Cl 431.1; ΔH 770.3 - 797.5 = -27.2 kJ/mol

CCCC(C)[N+](=O)[O-] + N -> CCCC(N)[N+](=O)[O-] + C; broken C-C in CCCC(C)[N+](=O)[O-] 368.2, N-H in N 448.6; formed C-N in CCCC(N)[N+](=O)[O-] 367.2, C-H in C 438.0; ΔH 816.8 - 805.2 = 11.6 kJ/mol

COC(=O)C(C)CF + OO -> COC(=O)C(O)CF + CO; broken C-C in COC(=O)C(C)CF 355.5, O-O in OO 209.5; formed C-O in COC(=O)C(O)CF 381.0, C-O in CO 384.1; ΔH 565.0 - 765.1 = -200.1 kJ/mol

COC(=O)CC(C)OC + O -> COO + CCCC(=O)OC; broken O-C in COC(=O)CC(C)OC 362.3, O-H in O 496.4; formed O-O in COO 184.3, C-H in CCCC(=O)OC 415.0; ΔH 858.7 - 599.3 = 259.4 kJ/mol

COC(=O)CC(C)S + OO -> O + COC(=O)CC(S)CO; broken H-C in COC(=O)CC(C)S 425.2, O-O in OO 209.5; formed H-O in O 496.4, C-O in COC(=O)CC(S)CO 397.1; ΔH 634.7 - 893.5 = -258.8 kJ/mol